**Bond lengths and angles, calculated (gas phase, atoms numbered as in the SMILES, hydrogens last)**

CC(=O)N[C@]1(N(C)CNN)[C@@H](F)C[C@H]1S(=O)(=O)c1ccnnn1

bond	length (Å)
C1-C2	1.508
C2=O3	1.216
C2-N4	1.370
N4-C5	1.470
C5-N6	1.422
N6-C7	1.456
N6-C8	1.459
C8-N9	1.448
N9-N10	1.427
C5-C11	1.562
C11-F12	1.375
C11-C13	1.534
C13-C14	1.545
C14-S15	1.779
S15=O16	1.430
S15=O17	1.430
S15-C18	1.796
C18:C19	1.380
C19:C20	1.381
C20:N21	1.338
N21:N22	1.319
N22:N23	1.326
C14-C5	1.570
N23:C18	1.329
C1-H24	1.089
C1-H25	1.086
C1-H26	1.088
N4-H27	1.006
C7-H28	1.086
C7-H29	1.087
C7-H30	1.098
C8-H31	1.096
C8-H32	1.090
N9-H33	1.010
N10-H34	1.018
N10-H35	1.012
C11-H36	1.084
C13-H37	1.086
C13-H38	1.088
C14-H39	1.088
C19-H40	1.079
C20-H41	1.080

angle	value (degrees)
C1-C2-O3	122.5
C1-C2-N4	115.2
O3-C2-N4	122.3
C2-N4-C5	122.6
N4-C5-N6	116.8
N4-C5-C11	106.6
N4-C5-C14	104.3
N6-C5-C11	119.8
N6-C5-C14	116.9
C11-C5-C14	88.2
C5-N6-C7	113.7
C5-N6-C8	118.3
C7-N6-C8	111.4
N6-C8-N9	107.9

CC(=O)N[C@]1(N)C[C@@](N)(C(F)F)CCC[C@H]1F

bond	length (Å)
C1-C2	1.508
C2=O3	1.224
C2-N4	1.355
N4-C5	1.453
C5-N6	1.461
C5-C7	1.534
C7-C8	1.534
C8-N9	1.467
C8-C10	1.529
C10-F11	1.361
C10-F12	1.361
C8-C13	1.535
C13-C14	1.527
C14-C15	1.525
C15-C16	1.511
C16-F17	1.405
C16-C5	1.543
C1-H18	1.087
C1-H19	1.088
C1-H20	1.088
N4-H21	1.013
N6-H22	1.013
N6-H23	1.015
C7-H24	1.091
C7-H25	1.090
N9-H26	1.013
N9-H27	1.014
C10-H28	1.090
C13-H29	1.091
C13-H30	1.090
C14-H31	1.093
C14-H32	1.090
C15-H33	1.092
C15-H34	1.091
C16-H35	1.088

angle	value (degrees)
C1-C2-O3	121.6
C1-C2-N4	115.3
O3-C2-N4	123.2
C2-N4-C5	123.2
N4-C5-N6	109.0
N4-C5-C7	109.4
N4-C5-C16	110.0
N6-C5-C7	106.4
N6-C5-C16	110.3
C7-C5-C16	111.6
C5-C7-C8	118.8
C7-C8-N9	108.6
C7-C8-C10	106.2
C7-C8-C13	115.6

CC(=O)N[C@]1(N)C[C@H]([P@](C)CCCO)N1

bond	length (Å)
C1-C2	1.507
C2=O3	1.222
C2-N4	1.359
N4-C5	1.456
C5-N6	1.441
C5-C7	1.540
C7-C8	1.543
C8-P9	1.844
P9-C10	1.835
P9-C11	1.842
C11-C12	1.524
C12-C13	1.519
C13-O14	1.420
C8-N15	1.496
N15-C5	1.467
C1-H16	1.088
C1-H17	1.089
C1-H18	1.086
N4-H19	1.006
N6-H20	1.015
N6-H21	1.015
C7-H22	1.087
C7-H23	1.084
C8-H24	1.092
C10-H25	1.090
C10-H26	1.089
C10-H27	1.090
C11-H28	1.092
C11-H29	1.095
C12-H30	1.094
C12-H31	1.094
C13-H32	1.090
C13-H33	1.093
O14-H34	0.959
N15-H35	1.013

angle	value (degrees)
C1-C2-O3	122.1
C1-C2-N4	116.1
O3-C2-N4	121.8
C2-N4-C5	120.9
N4-C5-N6	113.5
N4-C5-C7	117.1
N4-C5-N15	109.1
N6-C5-C7	111.2
N6-C5-N15	113.3
C7-C5-N15	90.5
C5-C7-C8	86.0
C7-C8-P9	118.1
C7-C8-N15	89.3
P9-C8-N15	117.6

CC(=O)N[C@]1(N)C[C@@H]([P@](C)CCCO)N1

bond	length (Å)
C1-C2	1.507
C2=O3	1.223
C2-N4	1.357
N4-C5	1.457
C5-N6	1.441
C5-C7	1.543
C7-C8	1.547
C8-P9	1.845
P9-C10	1.831
P9-C11	1.846
C11-C12	1.530
C12-C13	1.521
C13-O14	1.418
C8-N15	1.494
N15-C5	1.468
C1-H16	1.089
C1-H17	1.088
C1-H18	1.086
N4-H19	1.006
N6-H20	1.015
N6-H21	1.015
C7-H22	1.086
C7-H23	1.086
C8-H24	1.093
C10-H25	1.091
C10-H26	1.089
C10-H27	1.089
C11-H28	1.095
C11-H29	1.094
C12-H30	1.093
C12-H31	1.092
C13-H32	1.096
C13-H33	1.089
O14-H34	0.964
N15-H35	1.014

angle	value (degrees)
C1-C2-O3	122.2
C1-C2-N4	116.2
O3-C2-N4	121.6
C2-N4-C5	121.0
N4-C5-N6	113.1
N4-C5-C7	115.5
N4-C5-N15	108.2
N6-C5-C7	112.8
N6-C5-N15	114.2
C7-C5-N15	91.1
C5-C7-C8	86.7
C7-C8-P9	121.2
C7-C8-N15	89.9
P9-C8-N15	115.4

CC(=O)N[C@]1(N)CSCC[C@@H]1C(F)(F)F

bond	length (Å)
C1-C2	1.508
C2=O3	1.222
C2-N4	1.359
N4-C5	1.465
C5-N6	1.449
C5-C7	1.541
C7-S8	1.793
S8-C9	1.801
C9-C10	1.518
C10-C11	1.537
C11-C12	1.522
C12-F13	1.346
C12-F14	1.336
C12-F15	1.339
C11-C5	1.547
C1-H16	1.089
C1-H17	1.088
C1-H18	1.086
N4-H19	1.003
N6-H20	1.010
N6-H21	1.014
C7-H22	1.090
C7-H23	1.088
C9-H24	1.088
C9-H25	1.092
C10-H26	1.091
C10-H27	1.091
C11-H28	1.092

angle	value (degrees)
C1-C2-O3	121.9
C1-C2-N4	115.4
O3-C2-N4	122.7
C2-N4-C5	122.9
N4-C5-N6	113.4
N4-C5-C7	110.9
N4-C5-C11	109.1
N6-C5-C7	104.6
N6-C5-C11	109.9
C7-C5-C11	108.8
C5-C7-S8	115.0
C7-S8-C9	95.6
S8-C9-C10	111.5
C9-C10-C11	113.4